Computed deprotonation enthalpy by substituent (gas phase, 298.15 K, from a machine-learned potential, ±0.4 kcal/mol)

substituent: molecule; product; deprotonation enthalpy (kcal/mol)
carbamoyl: CC(=O)CCC(N)=O; CC(=O)[CH-]CC(N)=O; 350.1
nitro: CC(=O)CC[N+](=O)[O-]; CC(=O)[CH-]C[N+](=O)[O-]; 350.6
2-hydroxyethyl: CC(=O)CCCCO; CC(=O)[CH-]CCCO; 353.1
dimethylphosphoryl: CC(=O)CCP(C)(C)=O; CC(=O)[CH-]CP(C)(C)=O; 353.3
azido: CC(=O)CCN=[N+]=[N-]; CC(=O)[CH-]CN=[N+]=[N-]; 354.1
cyanomethyl: CC(=O)CCCC#N; CC(=O)[CH-]CCC#N; 356.5
formyl: CC(=O)CCC=O; CC(=O)[CH-]CC=O; 357.0
fluoro: CC(=O)CCF; CC(=O)[CH-]CF; 357.2
mercapto: CC(=O)CCS; CC(=O)[CH-]CS; 357.9
methoxy: COCCC(C)=O; COC[CH-]C(C)=O; 360.2
phenyl: CC(=O)CCc1ccccc1; CC(=O)[CH-]Cc1ccccc1; 361.1
silyl: CC(=O)CC[SiH3]; CC(=O)[CH-]C[SiH3]; 361.3
ethynyl: C#CCCC(C)=O; C#CC[CH-]C(C)=O; 362.6
benzyl: CC(=O)CCCc1ccccc1; CC(=O)[CH-]CCc1ccccc1; 362.7
aminomethyl: CC(=O)CCCN; CC(=O)[CH-]CCN; 364.9
H: 2-butanone, CCC(C)=O; C[CH-]C(C)=O; 369.0